Conformers of CC(C)(C)[C@H]1CCCO[C@@H](S(C)(=O)=O)CC1, calculated (isolated molecules, atoms numbered as in the SMILES, hydrogens last, ±0.4 kJ/mol)

{"conformer": "1", "shape": "C1-C2-C5-C6 65°; O9-C10-S11-C12 -50°", "energy_above_the_lowest_kj_per_mol": 0.0}
{"conformer": "2", "shape": "C1-C2-C5-C6 -74°; O9-C10-S11-C12 -52°", "energy_above_the_lowest_kj_per_mol": 13.6}
{"conformer": "3", "shape": "C1-C2-C5-C6 -69°; O9-C10-S11-C12 53°", "energy_above_the_lowest_kj_per_mol": 15.6}
{"conformer": "4", "shape": "C1-C2-C5-C6 -179°; O9-C10-S11-C12 52°", "energy_above_the_lowest_kj_per_mol": 16.4}